A distorted molecule: calculated positions (Å) and forces (eV/Å, ±0.009); atoms in the order of the SMILES, hydrogens last

**CSC[C@H](CC=O)c1ccc(N)cc1**

Energy above the relaxed shape: 2.108 eV

{"atoms": ["C", "S", "C", "C", "C", "C", "O", "C", "C", "C", "C", "N", "C", "C", "H", "H", "H", "H", "H", "H", "H", "H", "H", "H", "H", "H", "H", "H", "H"],
 "positions": [[-1.991, 1.735, 1.136], [-1.232, 2.665, -0.226], [-0.933, 1.373, -1.596], [0.421, 0.636, -1.417], [0.57, -0.282, -2.556], [0.878, 0.42, -3.786], [1.12, 1.655, -3.969], [0.411, -0.112, -0.019], [1.273, 0.314, 1.044], [1.306, -0.304, 2.252], [0.529, -1.548, 2.489], [0.505, -2.155, 3.647], [-0.279, -1.82, 1.448], [-0.289, -1.287, 0.168], [-2.386, 2.503, 1.81], [-1.27, 1.158, 1.678], [-2.791, 1.119, 0.666], [-1.781, 0.697, -1.601], [-0.855, 1.934, -2.448], [1.22, 1.38, -1.416], [1.432, -0.943, -2.368], [-0.296, -0.854, -2.71], [1.124, -0.251, -4.81], [1.917, 1.194, 0.826], [1.917, 0.078, 3.005], [0.23, -3.08, 3.672], [1.349, -2.034, 4.219], [-0.942, -2.839, 1.482], [-0.971, -1.646, -0.725]],
 "forces": [[-0.643, 0.187, -0.983], [0.284, -0.538, -0.969], [0.644, -0.164, 3.657], [-1.402, 0.308, 3.007], [1.656, -0.143, 0.431], [2.675, 2.977, -5.269], [-1.189, -3.884, 1.281], [1.532, 0.472, -1.378], [-0.365, 1.032, -1.909], [-1.343, -2.613, 0.174], [1.502, 5.185, -2.981], [1.782, 0.202, 3.798], [-3.374, -5.665, -1.517], [-1.128, 1.348, -1.71], [-0.197, -0.242, -0.268], [0.28, -0.529, 0.139], [0.461, 0.343, 0.834], [-0.056, -0.118, -0.085], [-0.242, 1.477, -2.221], [-0.103, -0.064, 0.048], [-0.36, -0.154, -0.271], [-1.114, -1.151, -0.226], [-0.948, 1.137, 2.58], [-0.582, -0.641, 0.466], [0.975, 0.443, 1.192], [-0.848, -1.971, -0.134], [-0.745, 0.057, -0.392], [1.504, 2.368, 0.41], [1.344, 0.339, 2.297]]}